Proton affinities, computed (isolated molecules, 298.15 K, machine-learned potential, ±0.5 kcal/mol)

c1nc2nnncc2[nH]1

ion formed: atom | proton affinity (kcal/mol)
- c1nc2n[nH+]ncc2[nH]1: N | 220.1
- c1nc2[nH+]nncc2[nH]1: N | 215.1
- c1nc2nn[nH+]cc2[nH]1: N | 214.5
- c1[nH]c2cnnnc2[nH+]1: N | 208.2

O=C(C[N+](=O)[O-])Nc1cccc(F)c1

- O=[N+]([O-])CC(=[OH+])Nc1cccc(F)c1: O | 200.9

O=C(O)N1CCOC([N+](=O)[O-])C1

- O=[N+]([O-])C1CN(C(O)=[OH+])CCO1: O | 199.3
- O=C(O)N1CC[OH+]C([N+](=O)[O-])C1: O | 178.7

CC(C)(C)CS(=O)(=O)NCO

- CC(C)(C)CS(=O)(=[OH+])NCO: O | 197.3
- CC(C)(C)CS(=O)(=O)NC[OH2+]: O | 193.7

N#Cc1ccc(C2CCN2)cc1

- N#Cc1ccc(C2CC[NH2+]2)cc1: N | 220.4
- [NH+]#Cc1ccc(C2CCN2)cc1: N | 199.0

COC(=O)CCCCC(C)C

- COC(=[OH+])CCCCC(C)C: O | 201.0